Reaction enthalpies from bond strengths, computed (gas phase, 298.15 K, bond dissociation enthalpies in kcal/mol, ±0.5 kcal/mol):

Nc1ccc(C=CCl)cc1 + ClCl (chlorine) -> Cl (hydrogen chloride) + Nc1ccc(C=CCl)c(Cl)c1
Broken: H-C in Nc1ccc(C=CCl)cc1 112.9, Cl-Cl in ClCl (chlorine) 57.8
Formed: H-Cl in Cl (hydrogen chloride) 103.0, C-Cl in Nc1ccc(C=CCl)c(Cl)c1 96.6
ΔH = 170.7 - 199.6 = -28.9 kcal/mol